Enthalpies of isomers, computed (isolated molecules, 298.15 K, ±1 kJ/mol)

**C10H8FNO**

isomer	relative enthalpy (kJ/mol)
N#Cc1ccc(C/C(O)=C\F)cc1	14.4
N#Cc1ccc(C/C(O)=C/F)cc1	0.0

**C11H18N2O3**

isomer	relative enthalpy (kJ/mol)
C=C[C@@H]1C[C@@H]2CCC[C@H](O)[C@]2([N+](=O)[O-])CN1	21.0
C=C[C@@H]1C[C@@H]2CCC[C@@H](O)[C@@]2([N+](=O)[O-])CN1	7.9
C=C[C@@H]1C[C@@H]2CCC[C@@H](O)[C@]2([N+](=O)[O-])CN1	0.0
C=C[C@@H]1C[C@@H]2CCC[C@H](O)[C@@]2([N+](=O)[O-])CN1	1.1